Calculated effects of one substituent (gas phase, 298.15 K, ±2 kJ/mol)

Bond dissociation enthalpy

| substituent | molecule | product | bond dissociation enthalpy (kJ/mol) |
| --- | --- | --- | --- |
| vinyl | C=CCOc1cccc(C)c1 | C=C[CH]Oc1cccc(C)c1 + [H] | 341.9 |
| formyl | Cc1cccc(OCC=O)c1 | Cc1cccc(O[CH]C=O)c1 + [H] | 353.5 |
| phenyl | Cc1cccc(OCc2ccccc2)c1 | Cc1cccc(O[CH]c2ccccc2)c1 + [H] | 354.0 |
| ethynyl | C#CCOc1cccc(C)c1 | C#C[CH]Oc1cccc(C)c1 + [H] | 360.3 |
| acetyl | CC(=O)COc1cccc(C)c1 | CC(=O)[CH]Oc1cccc(C)c1 + [H] | 361.4 |
| carboxy | Cc1cccc(OCC(=O)O)c1 | Cc1cccc(O[CH]C(=O)O)c1 + [H] | 369.4 |
| cyano | Cc1cccc(OCC#N)c1 | Cc1cccc(O[CH]C#N)c1 + [H] | 369.9 |
| methoxycarbonyl | COC(=O)COc1cccc(C)c1 | COC(=O)[CH]Oc1cccc(C)c1 + [H] | 373.1 |
| carbamoyl | Cc1cccc(OCC(N)=O)c1 | Cc1cccc(O[CH]C(N)=O)c1 + [H] | 378.6 |
| methylthio | CSCOc1cccc(C)c1 | CS[CH]Oc1cccc(C)c1 + [H] | 389.4 |
| mercapto | Cc1cccc(OCS)c1 | Cc1cccc(O[CH]S)c1 + [H] | 392.2 |
| dimethylamino | Cc1cccc(OCN(C)C)c1 | Cc1cccc(O[CH]N(C)C)c1 + [H] | 393.5 |
| nitro | Cc1cccc(OC[N+](=O)[O-])c1 | Cc1cccc(O[CH][N+](=O)[O-])c1 + [H] | 393.7 |
| cyclopropyl | Cc1cccc(OCC2CC2)c1 | Cc1cccc(O[CH]C2CC2)c1 + [H] | 395.2 |
| acetamido | CC(=O)NCOc1cccc(C)c1 | CC(=O)N[CH]Oc1cccc(C)c1 + [H] | 398.6 |
| amino | Cc1cccc(OCN)c1 | Cc1cccc(O[CH]N)c1 + [H] | 399.2 |
| methyl | CCOc1cccc(C)c1 | C[CH]Oc1cccc(C)c1 + [H] | 401.9 |
| ethyl | CCCOc1cccc(C)c1 | CC[CH]Oc1cccc(C)c1 + [H] | 403.1 |
| methylsulfonyl | Cc1cccc(OCS(C)(=O)=O)c1 | Cc1cccc(O[CH]S(C)(=O)=O)c1 + [H] | 403.2 |
| benzyl | Cc1cccc(OCCc2ccccc2)c1 | Cc1cccc(O[CH]Cc2ccccc2)c1 + [H] | 403.7 |
| isopropyl | Cc1cccc(OCC(C)C)c1 | Cc1cccc(O[CH]C(C)C)c1 + [H] | 404.5 |
| chloro | Cc1cccc(OCCl)c1 | Cc1cccc(O[CH]Cl)c1 + [H] | 404.6 |
| aminomethyl | Cc1cccc(OCCN)c1 | Cc1cccc(O[CH]CN)c1 + [H] | 404.7 |
| tert-butyl | Cc1cccc(OCC(C)(C)C)c1 | Cc1cccc(O[CH]C(C)(C)C)c1 + [H] | 405.8 |
| hydroxymethyl | Cc1cccc(OCCO)c1 | Cc1cccc(O[CH]CO)c1 + [H] | 406.0 |
| trifluoromethyl | Cc1cccc(OCC(F)(F)F)c1 | Cc1cccc(O[CH]C(F)(F)F)c1 + [H] | 406.1 |
| hydroxy | Cc1cccc(OCO)c1 | Cc1cccc(O[CH]O)c1 + [H] | 406.4 |
| bromo | Cc1cccc(OCBr)c1 | Cc1cccc(O[CH]Br)c1 + [H] | 406.5 |
| methoxy | COCOc1cccc(C)c1 | CO[CH]Oc1cccc(C)c1 + [H] | 407.5 |
| H | COc1cccc(C)c1 | [CH2]Oc1cccc(C)c1 + [H] | 407.8 |
| acetoxy | CC(=O)OCOc1cccc(C)c1 | CC(=O)O[CH]Oc1cccc(C)c1 + [H] | 414.4 |
| fluoro | Cc1cccc(OCF)c1 | Cc1cccc(O[CH]F)c1 + [H] | 418.3 |

| substituent | molecule | product | bond dissociation enthalpy (kJ/mol) |
| --- | --- | --- | --- |
| acetoxy | CC(=O)OCC(N)CO | CC(=O)OC[C](N)CO + [H] | 373.3 |
| aminomethyl | NCCC(N)CO | NCC[C](N)CO + [H] | 376.5 |
| methylthio | CSCC(N)CO | CSC[C](N)CO + [H] | 377.6 |
| hydroxymethyl | NC(CO)CCO | N[C](CO)CCO + [H] | 379.2 |
| phenyl | NC(CO)Cc1ccccc1 | N[C](CO)Cc1ccccc1 + [H] | 384.2 |
| ethyl | CCCC(N)CO | CCC[C](N)CO + [H] | 385.0 |
| acetyl | CC(=O)CC(N)CO | CC(=O)C[C](N)CO + [H] | 386.3 |
| 4-fluorophenyl | NC(CO)Cc1ccc(F)cc1 | N[C](CO)Cc1ccc(F)cc1 + [H] | 386.8 |
| cyclopropyl | NC(CO)CC1CC1 | N[C](CO)CC1CC1 + [H] | 387.6 |
| vinyl | C=CCC(N)CO | C=CC[C](N)CO + [H] | 388.0 |
| H | CC(N)CO | C[C](N)CO + [H] | 388.4 |
| cyano | N#CCC(N)CO | N#CC[C](N)CO + [H] | 389.2 |
| ethynyl | C#CCC(N)CO | C#CC[C](N)CO + [H] | 389.7 |

Hydrolysis of the C(=O)-N bond with O

| substituent | molecule | product | reaction enthalpy (kJ/mol) |
| --- | --- | --- | --- |
| fluoro | NC(F)C(=O)NCF | NC(F)C(=O)O + NCF | 11.5 |
| chloro | NC(F)C(=O)NCCl | NC(F)C(=O)O + NCCl | 13.8 |
| bromo | NC(F)C(=O)NCBr | NC(F)C(=O)O + NCBr | 14.0 |
| cyano | N#CCNC(=O)C(N)F | N#CCN + NC(F)C(=O)O | 21.2 |
| nitro | NC(F)C(=O)NC[N+](=O)[O-] | NC(F)C(=O)O + NC[N+](=O)[O-] | 21.9 |
| trifluoromethyl | NC(F)C(=O)NCC(F)(F)F | NC(F)C(=O)O + NCC(F)(F)F | 22.6 |
| methoxy | COCNC(=O)C(N)F | COCN + NC(F)C(=O)O | 24.6 |
| acetoxy | CC(=O)OCNC(=O)C(N)F | CC(=O)OCN + NC(F)C(=O)O | 26.0 |
| carboxy | NC(F)C(=O)NCC(=O)O | NC(F)C(=O)O + NCC(=O)O | 26.5 |
| ethynyl | C#CCNC(=O)C(N)F | C#CCN + NC(F)C(=O)O | 28.2 |
| methylsulfonyl | CS(=O)(=O)CNC(=O)C(N)F | CS(=O)(=O)CN + NC(F)C(=O)O | 30.3 |
| mercapto | NC(F)C(=O)NCS | NC(F)C(=O)O + NCS | 30.8 |
| methoxycarbonyl | COC(=O)CNC(=O)C(N)F | COC(=O)CN + NC(F)C(=O)O | 32.0 |
| methylthio | CSCNC(=O)C(N)F | CSCN + NC(F)C(=O)O | 32.4 |
| hydroxy | NC(F)C(=O)NCO | NC(F)C(=O)O + NCO | 32.6 |
| formyl | NC(F)C(=O)NCC=O | NC(F)C(=O)O + NCC=O | 33.1 |
| hydroxymethyl | NC(F)C(=O)NCCO | NC(F)C(=O)O + NCCO | 33.8 |
| vinyl | C=CCNC(=O)C(N)F | C=CCN + NC(F)C(=O)O | 33.9 |
| dimethylamino | CN(C)CNC(=O)C(N)F | CN(C)CN + NC(F)C(=O)O | 34.6 |
| aminomethyl | NCCNC(=O)C(N)F | NC(F)C(=O)O + NCCN | 34.9 |
| 4-(trifluoromethyl)phenyl | NC(F)C(=O)NCc1ccc(C(F)(F)F)cc1 | NC(F)C(=O)O + NCc1ccc(C(F)(F)F)cc1 | 35.1 |
| isopropenyl | C=C(C)CNC(=O)C(N)F | C=C(C)CN + NC(F)C(=O)O | 35.9 |
| acetyl | CC(=O)CNC(=O)C(N)F | CC(=O)CN + NC(F)C(=O)O | 35.9 |
| phenyl | NC(F)C(=O)NCc1ccccc1 | NC(F)C(=O)O + NCc1ccccc1 | 37.1 |
| amino | NCNC(=O)C(N)F | NC(F)C(=O)O + NCN | 37.3 |
| cyclopropyl | NC(F)C(=O)NCC1CC1 | NC(F)C(=O)O + NCC1CC1 | 37.6 |
| methyl | CCNC(=O)C(N)F | CCN + NC(F)C(=O)O | 38.0 |
| H | CNC(=O)C(N)F | CN + NC(F)C(=O)O | 38.0 |
| ethyl | CCCNC(=O)C(N)F | CCCN + NC(F)C(=O)O | 38.2 |
| benzyl | NC(F)C(=O)NCCc1ccccc1 | NC(F)C(=O)O + NCCc1ccccc1 | 38.6 |
| isopropyl | CC(C)CNC(=O)C(N)F | CC(C)CN + NC(F)C(=O)O | 39.9 |
| 2-oxopropyl | CC(=O)CCNC(=O)C(N)F | CC(=O)CCN + NC(F)C(=O)O | 40.3 |
| tert-butyl | CC(C)(C)CNC(=O)C(N)F | CC(C)(C)CN + NC(F)C(=O)O | 41.3 |